**Isomers (computed, gas phase, 298.15 K, ±0.4 kcal/mol)**

C19H31N2O2P:

isomer: ΔH relative to the lowest isomer listed (kcal/mol)
CP(C)[C@@]12CCCC[C@@H]1O[C@@H](CC[C@H](CO)c1cnccn1)CC2: 0.0
CP(C)[C@@]12CCCC[C@@H]1O[C@@H](CC[C@@H](CO)c1cnccn1)CC2: 0.3
CP(C)[C@@]12CCCC[C@@H]1O[C@H](CC[C@@H](CO)c1cnccn1)CC2: 1.8
CP(C)[C@@]12CCCC[C@@H]1O[C@H](CC[C@H](CO)c1cnccn1)CC2: 2.2

C5H11NO4:

CO[C@@](N)(O)CCC(=O)O: 0.0
NCC[C@@H](O)[C@@H](O)C(=O)O: 1.7
CO[C@@](O)(CO)NC(C)=O: 6.8
CO[C@@H](O)[C@@H](O)CC(N)=O: 6.9
COC(=O)C[C@@H](O)[C@H](N)O: 6.9
CO[C@@](O)(CN)CC(=O)O: 7.2
CO[C@@](N)(O)COC(C)=O: 9.6
COC(=O)C[C@@](N)(O)OC: 11.4
COC[C@@](O)(OC)C(N)=O: 20.0
CC(C)CC(O)(O)[N+](=O)[O-]: 66.2
CCC[C@@H](O)[C@@H](O)[N+](=O)[O-]: 73.7
CC[C@@](O)(C[N+](=O)[O-])OC: 78.9